Calculated electron affinities of radicals (gas phase, 298.15 K, ±2 kJ/mol)

radical	anion	electron affinity (kJ/mol)
[O]B(O)c1ncccn1	[O-]B(O)c1ncccn1	303